Bonds broken and formed, calculated (gas phase, 298.15 K, bond dissociation enthalpies in kcal/mol, ±0.5 kcal/mol)

N#CC(=O)CC=O + N (ammonia) → NC=O (formamide) + CC(=O)C#N; broken C-C in N#CC(=O)CC=O 73.1, N-H in N (ammonia) 107.2; formed C-N in NC=O (formamide) 99.4, C-H in CC(=O)C#N 95.7; ΔH 180.3 - 195.1 = -14.8 kcal/mol